**Computed conformers of C/C=C/c1cccc(C)c1 (isolated molecules, atoms numbered as in the SMILES, hydrogens last, ±0.004 eV)**

conformer: shape | relative energy (eV)
1: C2-C3-C4-C5 173° | 0.000
2: C2-C3-C4-C5 11° | 0.000